# Bond strengths (calculated, isolated molecules, 298.15 K, machine-learned potential, ±2 kJ/mol)

## c1cc2ocnc2nn1

bond: radicals formed, bond dissociation enthalpy (kJ/mol)
C-H: [c]1cc2ocnc2nn1 + hydrogen atom ([H]), 458
C-H: [c]1cnnc2ncoc12 + hydrogen atom ([H]), 472
C-H: [c]1nc2nnccc2o1 + hydrogen atom ([H]), 496

## CSc1c(C(C)(C)C)cccc1C(F)(F)F

C-S: methyl radical ([CH3]) + CC(C)(C)c1cccc(C(F)(F)F)c1[S], 280
C-S: C[S] + CC(C)(C)c1[c]c(C(F)(F)F)ccc1, 318
C-C: CSc1[c]cccc1C(F)(F)F + tert-butyl radical (C[C](C)C), 389
C-C: CSc1c([C](C)C)cccc1C(F)(F)F + methyl radical ([CH3]), 321
C-C: CSc1[c]cccc1C(C)(C)C + F[C](F)F, 431
C-F: CSc1c([C](F)F)cccc1C(C)(C)C + fluorine atom ([F]), 500
C-H: [CH2]Sc1c(C(C)(C)C)cccc1C(F)(F)F + hydrogen atom ([H]), 398
C-H: [CH2]C(C)(C)c1cccc(C(F)(F)F)c1SC + hydrogen atom ([H]), 420
C-H: CSc1c(C(C)(C)C)[c]ccc1C(F)(F)F + hydrogen atom ([H]), 458
C-H: CSc1c(C(C)(C)C)c[c]cc1C(F)(F)F + hydrogen atom ([H]), 473
C-H: CSc1c(C(F)(F)F)[c]ccc1C(C)(C)C + hydrogen atom ([H]), 475